**Isomers, calculated (gas phase, 298.15 K)**

**C7H5F3N2O2 (±0.6 kcal/mol)**

{"isomer": "CC(=O)Oc1ncc(C(F)(F)F)cn1", "relative_enthalpy_kcal_per_mol": 0.0}
{"isomer": "COC(=O)c1cnc(C(F)(F)F)nc1", "relative_enthalpy_kcal_per_mol": 6.9}
{"isomer": "CC(=O)Oc1cnc(C(F)(F)F)nc1", "relative_enthalpy_kcal_per_mol": 7.3}
{"isomer": "COC(=O)c1ncc(C(F)(F)F)cn1", "relative_enthalpy_kcal_per_mol": 11.2}
{"isomer": "COC(=O)c1cnc(C(F)(F)F)cn1", "relative_enthalpy_kcal_per_mol": 12.4}

**C13H18O (±0.2 kcal/mol)**

{"isomer": "C[C@H](c1ccccc1)[C@H]1CCCCO1", "relative_enthalpy_kcal_per_mol": 0.0}
{"isomer": "C[C@H](c1ccccc1)[C@@H]1CCCCO1", "relative_enthalpy_kcal_per_mol": 0.5}

**C4H9NO2S2 (±0.19 kcal/mol)**

{"isomer": "C[S@](=O)/C=N\\C[S@](C)=O", "relative_enthalpy_kcal_per_mol": 0.0}
{"isomer": "C[S@@](=O)/C=N/C[S@](C)=O", "relative_enthalpy_kcal_per_mol": 0.3}
{"isomer": "C[S@@](=O)/C=N\\C[S@](C)=O", "relative_enthalpy_kcal_per_mol": 1.3}
{"isomer": "C[S@](=O)/C=N/C[S@](C)=O", "relative_enthalpy_kcal_per_mol": 1.7}

**C7H8ClN3O (±0.5 kcal/mol)**

{"isomer": "CC(=O)Nc1ccnc(CCl)n1", "relative_enthalpy_kcal_per_mol": 0.0}
{"isomer": "CC(=O)Nc1nccc(CCl)n1", "relative_enthalpy_kcal_per_mol": 1.7}
{"isomer": "CCc1ncc(Cl)c(C(N)=O)n1", "relative_enthalpy_kcal_per_mol": 4.4}
{"isomer": "CN(C)c1nc(Cl)cc(C=O)n1", "relative_enthalpy_kcal_per_mol": 22.9}
{"isomer": "C=C[C@](Cl)(C(C)=O)c1nc[nH]n1", "relative_enthalpy_kcal_per_mol": 40.0}